**Calculated electron affinities of radicals (isolated molecules, 298.15 K, machine-learned potential, ±2 kJ/mol)**

| radical | anion | electron affinity (kJ/mol) |
| --- | --- | --- |
| [O]C(=O)C(C(=O)O)[N+](=O)[O-] | O=C([O-])C(C(=O)O)[N+](=O)[O-] | 516 |
| C[Si](C)(C)N[CH]C(=O)O | C[Si](C)(C)N[CH-]C(=O)O | 112 |